Computed proton affinities of C#CCC(Br)(OC)OC (isolated molecules, 298.15 K, ±0.5 kcal/mol):

ion formed: atom; proton affinity (kcal/mol)
C#CCC(Br)(OC)[OH+]C: O; 190.0